## Calculated acidities (isolated molecules, 298.15 K, machine-learned potential, ±2 kJ/mol)

### CC#COC(=O)CC(=O)O

ion formed: atom | deprotonation enthalpy (kJ/mol)
- CC#COC(=O)[CH-]C(=O)O: C | 1360.4
- CC#COC(=O)CC(=O)[O-]: O | 1387.3

### C#CC1COC(C=C)C1

- [C-]#CC1COC(C=C)C1: C | 1568.3

### C#Cc1ncccc1Cc1ccccc1

- [C-]#Cc1ncccc1Cc1ccccc1: C | 1524.6

### NC(=O)C1COOO1

- [NH-]C(=O)C1COOO1: N | 1472.5